Reaction thermochemistry (calculated, gas phase, 298.15 K, from a machine-learned potential, ±4 kJ/mol):

reaction	type	heat of reaction (kJ/mol)
C#CC(CF)CCCc1ccccc1 + nitric acid (O[N+](=O)[O-]) -> C#CC(CF)CCCc1ccccc1[N+](=O)[O-] + water (O)	nitration of the aromatic ring with nitric acid	-119
C#CC(CF)CCCc1ccccc1 + hydrogen ([H][H]) -> C=CC(CF)CCCc1ccccc1	hydrogenation of the C#C bond to C=C	-166
C#CC(CF)CCCc1ccccc1 + methane (C) -> C#CC(C)CCCc1ccccc1 + fluoromethane (CF)	exchange of groups with methane	23
C#CC(CF)CCCc1ccccc1 + chlorine (ClCl) -> C#CC(CF)CCCc1ccc(Cl)cc1 + hydrogen chloride (Cl)	chlorination of the aromatic ring	-123
C#CC(CF)CCCc1ccccc1 + chlorine (ClCl) -> C#CC(Cl)(CF)CCCc1ccccc1 + hydrogen chloride (Cl)	chlorination of a saturated carbon	-113
C#CC(CF)CCCc1ccccc1 + nitric acid (O[N+](=O)[O-]) -> C#CC(CF)CCCc1cccc([N+](=O)[O-])c1 + water (O)	nitration of the aromatic ring with nitric acid	-130
C#CC(CF)CCCc1ccccc1 + chlorine (ClCl) -> C#CC(CF)CC(Cl)Cc1ccccc1 + hydrogen chloride (Cl)	chlorination of a saturated carbon	-128
C#CC(CF)CCCc1ccccc1 + chlorine (ClCl) -> C#CC(CF)CCCc1cccc(Cl)c1 + hydrogen chloride (Cl)	chlorination of the aromatic ring	-124
CN(C)c1nc(S(C)(=O)=O)co1 + chlorine (ClCl) -> CN(C)c1nc(S(C)(=O)=O)c(Cl)o1 + hydrogen chloride (Cl)	chlorination of the aromatic ring	-97
CN(C)c1nc(S(C)(=O)=O)co1 + nitric acid (O[N+](=O)[O-]) -> CN(C)c1nc(S(C)(=O)=O)c([N+](=O)[O-])o1 + water (O)	nitration of the aromatic ring with nitric acid	-76
CN(C)c1nc(S(C)(=O)=O)co1 + chlorine (ClCl) -> CN(C)c1nc(S(=O)(=O)CCl)co1 + hydrogen chloride (Cl)	chlorination of a saturated carbon	-97
CN(C)c1nc(S(C)(=O)=O)co1 + chlorine (ClCl) -> CN(CCl)c1nc(S(C)(=O)=O)co1 + hydrogen chloride (Cl)	chlorination of a saturated carbon	-130